# Reaction energies (calculated, isolated molecules, 298.15 K, ±0.6 kcal/mol)

reaction	type	reaction enthalpy (kcal/mol)
O=C(Br)CB(O)O + methane, C = CB(O)O + CC(=O)Br	exchange of groups with methane	4.0
O=C(Br)CB(O)O + methane, C = CCB(O)O + O=CBr	exchange of groups with methane	15.3
O=C(Br)COC(F)(F)F + methane, C = CCOC(F)(F)F + O=CBr	exchange of groups with methane	3.9
O=C(Br)COC(F)(F)F + methane, C = CC(=O)Br + COC(F)(F)F	exchange of groups with methane	-1.7
O=C(Br)Cc1ccc(F)cc1 + methane, C = CCc1ccc(F)cc1 + O=CBr	exchange of groups with methane	10.3
O=C(Br)Cc1ccc(F)cc1 + nitric acid, O[N+](=O)[O-] = O=C(Br)Cc1ccc(F)cc1[N+](=O)[O-] + water, O	nitration of the aromatic ring with nitric acid	-26.7